## Conformers (computed, gas phase, atoms numbered as in the SMILES, hydrogens last, from a machine-learned potential, ±0.1 kcal/mol)

### C=C/C=C(/C(=O)C(=O)O)c1ccc(Cl)cc1

conformer	shape	relative energy (kcal/mol)
1	C1-C2-C3-C4 -179°; C3-C4-C5-O6 176°; C4-C5-C7-O8 -1°; C5-C7-O9-H21 0°; C3-C4-C10-C11 -120°; hydrogen bond O9-H···O6 1.89 Å	0.00
2	C1-C2-C3-C4 -177°; C3-C4-C5-O6 25°; C4-C5-C7-O8 7°; C5-C7-O9-H21 -2°; C3-C4-C10-C11 59°; hydrogen bond O9-H···O6 1.97 Å	1.99

### CC#CC[C@](O)(OC)OC(C)=O

conformer	shape	relative energy (kcal/mol)
1	C3-C4-C5-O6 -173°; C4-C5-O6-H18 66°; C4-C5-O7-C8 177°; C4-C5-O9-C10 -69°; C5-O9-C10-C11 174°; hydrogen bond O6-H···O12 1.93 Å	0.00
2	C3-C4-C5-O6 -62°; C4-C5-O6-H18 80°; C4-C5-O7-C8 175°; C4-C5-O9-C10 -92°; C5-O9-C10-C11 173°; hydrogen bond O6-H···O12 1.79 Å	0.41
3	C3-C4-C5-O6 -64°; C4-C5-O6-H18 82°; C4-C5-O7-C8 175°; C4-C5-O9-C10 -93°; C5-O9-C10-C11 172°; hydrogen bond O6-H···O12 1.78 Å	0.57
4	C3-C4-C5-O6 -60°; C4-C5-O6-H18 172°; C4-C5-O7-C8 70°; C4-C5-O9-C10 -169°; C5-O9-C10-C11 -174°; hydrogen bond O6-H···O12 1.89 Å	2.01
5	C3-C4-C5-O6 -165°; C4-C5-O6-H18 -179°; C4-C5-O7-C8 -60°; C4-C5-O9-C10 -167°; C5-O9-C10-C11 -179°; hydrogen bond O6-H···O12 2.00 Å	2.55

### CC(=O)[C@](C)(c1ccc(F)cc1)[C@H](O)F

conformer	shape	relative energy (kcal/mol)
1	C1-C2-C4-C5 44°; C2-C4-C6-C7 136°; C2-C4-C13-O14 53°; C4-C13-O14-H27 -52°; hydrogen bond O14-H···O3 1.89 Å	0.00
2	C1-C2-C4-C5 3°; C2-C4-C6-C7 -129°; C2-C4-C13-O14 61°; C4-C13-O14-H27 -36°; hydrogen bond O14-H···O3 1.88 Å	1.83
3	C1-C2-C4-C5 58°; C2-C4-C6-C7 134°; C2-C4-C13-O14 -62°; C4-C13-O14-H27 73°; hydrogen bond O14-H···O3 2.11 Å	1.94
4	C1-C2-C4-C5 -81°; C2-C4-C6-C7 -48°; C2-C4-C13-O14 175°; C4-C13-O14-H27 -48°	2.79
5	C1-C2-C4-C5 82°; C2-C4-C6-C7 131°; C2-C4-C13-O14 -175°; C4-C13-O14-H27 173°	3.06

### C=Cc1ccc(N=[N+]=[N-])cc1

conformer	shape	relative energy (kcal/mol)
1	C1-C2-C3-C4 1°; C5-C6-N7-N8 -180°	0.00
2	C1-C2-C3-C4 6°; C5-C6-N7-N8 -1°	0.05

### CO/C(CN(C)C)=N/CC1CCC1

conformer	shape	relative energy (kcal/mol)
1	C1-O2-C3-C4 179°; O2-C3-C4-N5 -111°; C3-C4-N5-C6 65°; C3-N8-C9-C10 -126°; N8-C9-C10-C11 -52°	0.00
2	C1-O2-C3-C4 180°; O2-C3-C4-N5 112°; C3-C4-N5-C6 175°; C3-N8-C9-C10 -118°; N8-C9-C10-C11 72°	0.26
3	C1-O2-C3-C4 180°; O2-C3-C4-N5 115°; C3-C4-N5-C6 175°; C3-N8-C9-C10 -128°; N8-C9-C10-C11 177°	0.30
4	C1-O2-C3-C4 180°; O2-C3-C4-N5 -115°; C3-C4-N5-C6 -174°; C3-N8-C9-C10 -110°; N8-C9-C10-C11 -167°	0.47
5	C1-O2-C3-C4 180°; O2-C3-C4-N5 -111°; C3-C4-N5-C6 -174°; C3-N8-C9-C10 172°; N8-C9-C10-C11 69°	0.75

### CO/C(CN(C)C)=N\CC1CCC1

conformer	shape	relative energy (kcal/mol)
1	C1-O2-C3-C4 10°; O2-C3-C4-N5 69°; C3-C4-N5-C6 67°; C3-N8-C9-C10 -175°; N8-C9-C10-C11 53°	0.00
2	C1-O2-C3-C4 -19°; O2-C3-C4-N5 -62°; C3-C4-N5-C6 -66°; C3-N8-C9-C10 105°; N8-C9-C10-C11 -71°	0.20
3	C1-O2-C3-C4 -15°; O2-C3-C4-N5 -64°; C3-C4-N5-C6 -67°; C3-N8-C9-C10 -165°; N8-C9-C10-C11 174°	0.46
4	C1-O2-C3-C4 -17°; O2-C3-C4-N5 -63°; C3-C4-N5-C6 173°; C3-N8-C9-C10 -102°; N8-C9-C10-C11 72°	0.52
5	C1-O2-C3-C4 -13°; O2-C3-C4-N5 -67°; C3-C4-N5-C6 170°; C3-N8-C9-C10 -101°; N8-C9-C10-C11 -51°	0.78